Calculated conformers (isolated molecules, atoms numbered as in the SMILES, hydrogens last, ±0.1 kcal/mol):

OCCc1ccccc1CSc1ccccc1

conformer	shape	ΔE (kcal/mol)
1	H18-O1-C2-C3 38°; O1-C2-C3-C4 57°; C2-C3-C4-C5 65°; C8-C9-C10-S11 -101°; C9-C10-S11-C12 55°	0.00
2	H18-O1-C2-C3 -65°; O1-C2-C3-C4 60°; C2-C3-C4-C5 83°; C8-C9-C10-S11 100°; C9-C10-S11-C12 -58°	0.77
3	H18-O1-C2-C3 -75°; O1-C2-C3-C4 61°; C2-C3-C4-C5 -89°; C8-C9-C10-S11 56°; C9-C10-S11-C12 65°	1.14
4	H18-O1-C2-C3 -171°; O1-C2-C3-C4 68°; C2-C3-C4-C5 86°; C8-C9-C10-S11 100°; C9-C10-S11-C12 -59°	1.67
5	H18-O1-C2-C3 178°; O1-C2-C3-C4 179°; C2-C3-C4-C5 95°; C8-C9-C10-S11 74°; C9-C10-S11-C12 64°	2.05

CO[C@@H](N)N1C[C@@H](N)CC[C@@H](C(C)(C)C)C1

conformer	shape	ΔE (kcal/mol)
1	C1-O2-C3-N4 69°; O2-C3-N4-H21 178°; O2-C3-N5-C6 69°; C6-C7-N8-H26 177°; C10-C11-C12-C13 174°	0.00
2	C1-O2-C3-N4 157°; O2-C3-N4-H21 55°; O2-C3-N5-C6 -68°; C6-C7-N8-H26 57°; C10-C11-C12-C13 174°	0.16
3	C1-O2-C3-N4 -55°; O2-C3-N4-H21 -110°; O2-C3-N5-C6 176°; C6-C7-N8-H26 -174°; C10-C11-C12-C13 -68°; hydrogen bond N4-H···N8 2.25 Å	0.22
4	C1-O2-C3-N4 -62°; O2-C3-N4-H21 -54°; O2-C3-N5-C6 178°; C6-C7-N8-H26 -60°; C10-C11-C12-C13 174°	0.95
5	C1-O2-C3-N4 173°; O2-C3-N4-H21 57°; O2-C3-N5-C6 167°; C6-C7-N8-H26 -52°; C10-C11-C12-C13 174°	1.06